# Isomers (calculated, isolated molecules, 298.15 K)

## C13H18N2O (±0.3 kcal/mol)

isomer: ΔH relative to the lowest isomer listed (kcal/mol)
CC(=O)Nc1cccc(/C=C/CN(C)C)c1: 0.0
CC(=O)Nc1cccc(/C=C\CN(C)C)c1: 1.3

## C7H12F3NO (±0.2 kcal/mol)

C[C@@H]1C[C@H](OC(F)(F)F)CCN1: 0.0
C[C@@H]1C[C@@H](OC(F)(F)F)CCN1: 0.3

## C6H7BO2S (±0.2 kcal/mol)

OB(O)/C=C/c1cccs1: 0.0
OB(O)/C=C\c1cccs1: 3.1

## C11H16 (±0.2 kcal/mol)

C=C(C)/C=C(/C(=C)C)C1CC1: 0.0
C=C(C)/C=C(\C(=C)C)C1CC1: 2.0

## C12H24N2 (±0.2 kcal/mol)

C1CCC[C@@H]2NCCCNC[C@@H]2CC1: 0.0
C1CCC[C@@H]2NCCCNC[C@H]2CC1: 0.9

## C11H12FNO2 (±0.7 kcal/mol)

Nc1ccc(C(=O)CCC(=O)CF)cc1: 0.0
NCC(=O)CCC(=O)c1ccc(F)cc1: 2.5
O=C1N[C@@H](c2ccc(F)cc2)[C@@H]1CCO: 8.0
COC[C@@](O)(C#N)Cc1ccc(F)cc1: 22.0

## C7H10N2O (±0.2 kcal/mol)

C=C[C@@H](C#N)O/C=C/CN: 0.0
C=C[C@@H](C#N)O/C=C\CN: 0.8

## C7H10N2O4 (±0.2 kcal/mol)

C=C[C@@H]1[C@H](/C=N\O)OC[C@H]1[N+](=O)[O-]: 0.0
C=C[C@@H]1[C@@H](/C=N\O)OC[C@@H]1[N+](=O)[O-]: 0.3
C=C[C@@H]1[C@H](/C=N/O)OC[C@H]1[N+](=O)[O-]: 0.6
C=C[C@@H]1[C@H](/C=N/O)OC[C@@H]1[N+](=O)[O-]: 1.6